# Enthalpies of isomers, computed (gas phase, 298.15 K, machine-learned potential, ±1 kJ/mol)

## C14H16O

| isomer | ΔH relative to the lowest isomer listed (kJ/mol) |
| --- | --- |
| C=CCC(=O)/C=C/CCc1ccccc1 | 0 |
| C=CCC(=O)/C=C\CCc1ccccc1 | 3 |

## C14H11N5O

| isomer | ΔH relative to the lowest isomer listed (kJ/mol) |
| --- | --- |
| Cc1ccc(C(/C=N/O)=C\c2cnncn2)c(C#N)c1 | 0 |
| Cc1ccc(C(=C/c2cnncn2)/C=N/O)c(C#N)c1 | 3 |
| Cc1ccc(C(/C=N\O)=C/c2cnncn2)c(C#N)c1 | 14 |
| Cc1ccc(C(/C=N\O)=C\c2cnncn2)c(C#N)c1 | 17 |

## C5H9BrO4S

| isomer | ΔH relative to the lowest isomer listed (kJ/mol) |
| --- | --- |
| O=S(=O)(O)O[C@@H]1CCC[C@H]1Br | 0 |
| O=S(=O)(O)O[C@@H]1CCC[C@@H]1Br | 2 |

## C9H19N3O3

| isomer | ΔH relative to the lowest isomer listed (kJ/mol) |
| --- | --- |
| COC(=O)[C@@H]1N[C@H](CN)OC[C@H]1N(C)C | 0 |
| COC(=O)[C@@H]1N[C@@H](CN)OC[C@@H]1N(C)C | 0 |
| COC(=O)[C@@H]1N[C@H](CN)OC[C@@H]1N(C)C | 10 |